Computed enthalpies of isomers (gas phase, 298.15 K, from a machine-learned potential, ±0.9 kJ/mol):

C14H21N:

isomer,enthalpy above the lowest of these (kJ/mol)
NC[C@@H]1CCCC[C@H]1Cc1ccccc1,0
NC[C@@H]1CCCC[C@@H]1Cc1ccccc1,4

C6H13NOS:

isomer,enthalpy above the lowest of these (kJ/mol)
CN(C)[C@@H]1C[C@@H](S)CO1,0
CN(C)[C@@H]1C[C@H](S)CO1,1